**Isomers (computed, isolated molecules, 298.15 K)**

C19H21NO3 (±1.4 kJ/mol)

isomer: enthalpy above the lowest of these (kJ/mol)
OCC[C@@H]1CCc2c(/C=N/O)coc2[C@@H]1/C=C/c1ccccc1: 0
OCC[C@@H]1CCc2c(/C=N\O)coc2[C@@H]1/C=C/c1ccccc1: 2
OCC[C@@H]1CCc2c(/C=N/O)coc2[C@H]1/C=C\c1ccccc1: 6
OCC[C@@H]1CCc2c(/C=N/O)coc2[C@@H]1/C=C\c1ccccc1: 3

C8H14O3 (±2 kJ/mol)

COC(=O)[C@@H](CO)CC1CC1: 17
CC(=O)O[C@@H](CO)CC1CC1: 0

C11H15ClF3N3O3S (±1.3 kJ/mol)

CN[C@@H]1CCC[C@](Cl)(C(F)(F)F)c2nc(S(N)(=O)=O)oc2C1: 4
CN[C@@H]1CCC[C@@](Cl)(C(F)(F)F)c2nc(S(N)(=O)=O)oc2C1: 0

C9H12N2O3S (±1 kJ/mol)

C[S@@](=O)[C@H](Nc1ccc(N)cc1)C(=O)O: 0
C[S@@](=O)[C@@H](Nc1ccc(N)cc1)C(=O)O: 14

C4H6ClNO2 (±0.8 kJ/mol)

COC(=O)[C@@H]1N[C@H]1Cl: 0
COC(=O)[C@@H]1N[C@@H]1Cl: 7

C5H10N2O4S (±0.9 kJ/mol)

CS(=O)(=O)/C=N/OC(=O)CCN: 0
CS(=O)(=O)/C=N\OC(=O)CCN: 9